Electron affinities of radicals, computed (isolated molecules, 298.15 K, ±2 kJ/mol):

radical: anion, electron affinity (kJ/mol)
- CC(=O)N[C](C=O)NC(=O)c1ccccc1: CC(=O)N[C-](C=O)NC(=O)c1ccccc1, 191
- [CH2]C(=O)NC(C=O)NC(=O)c1ccccc1: [CH2-]C(=O)NC(C=O)NC(=O)c1ccccc1, 216
- C#CCC(O)=CC(=O)[CH]C(C)(C)C: C#CCC(O)=CC(=O)[CH-]C(C)(C)C, 223
- C#Cc1ccc(C[O])[nH]1: C#Cc1ccc(C[O-])[nH]1, 247
- C#CC1=CC=C(CO)[N]1: C#Cc1ccc(CO)[n-]1, 252
- NCCB[S]: NCCB[S-], 258
- [C]#Cc1ccc(CO)[nH]1: [C-]#Cc1ccc(CO)[nH]1, 278
- C#CCC([O])=CC(=O)CC(C)(C)C: C#CCC([O-])=CC(=O)CC(C)(C)C, 298
- [C]#CCC(O)=CC(=O)CC(C)(C)C: [C-]#CCC(O)=CC(=O)CC(C)(C)C, 332
- CC(=O)[N]C(C=O)NC(=O)c1ccccc1: CC(=O)[N-]C(C=O)NC(=O)c1ccccc1, 345
- CC(=O)NC(C=O)[N]C(=O)c1ccccc1: CC(=O)NC(C=O)[N-]C(=O)c1ccccc1, 358